Isomers of C12H12BrClO, computed (isolated molecules, 298.15 K, machine-learned potential, ±0.011 eV)

{"isomer": "C=C[C@H](Br)OC/C=C\\c1ccc(Cl)cc1", "enthalpy_above_the_lowest_of_these_ev": 0.087}
{"isomer": "C=C[C@H](Br)OC/C=C/c1ccc(Cl)cc1", "enthalpy_above_the_lowest_of_these_ev": 0.000}